Computed bond lengths and angles (gas phase, atoms numbered as in the SMILES, hydrogens last)

ONc1ccc2c(c1)CC[C@@H](C[C@@H]1CSC[C@H]1NO)C2

bond	length (Å)
O1-N2	1.423
N2-C3	1.417
C3:C4	1.397
C4:C5	1.383
C5:C6	1.398
C6:C7	1.394
C7:C8	1.399
C7-C9	1.510
C9-C10	1.523
C10-C11	1.524
C11-C12	1.526
C12-C13	1.523
C13-C14	1.523
C14-S15	1.827
S15-C16	1.818
C16-C17	1.521
C17-N18	1.458
N18-O19	1.440
C11-C20	1.524
C8:C3	1.385
C17-C13	1.532
C20-C6	1.509
O1-H21	0.960
N2-H22	1.012
C4-H23	1.082
C5-H24	1.083
C8-H25	1.080
C9-H26	1.095
C9-H27	1.091
C10-H28	1.091
C10-H29	1.095
C11-H30	1.097
C12-H31	1.097
C12-H32	1.096
C13-H33	1.092
C14-H34	1.088
C14-H35	1.091
C16-H36	1.087
C16-H37	1.088
C17-H38	1.096
N18-H39	1.015
O19-H40	0.959
C20-H41	1.096
C20-H42	1.093

angle	value (degrees)
O1-N2-C3	111.7
N2-C3-C4	117.9
N2-C3-C8	122.5
C4-C3-C8	119.6
C3-C4-C5	119.5
C4-C5-C6	121.7
C5-C6-C7	118.5
C5-C6-C20	119.8
C7-C6-C20	121.7
C6-C7-C8	120.0
C6-C7-C9	121.2
C8-C7-C9	118.8
C7-C8-C3	120.8
C7-C9-C10	113.0

CN(C)CN([C@@H]1C[C@@H](S)[C@H](O)S1)[C@@H](O)c1nnsn1

bond	length (Å)
C1-N2	1.452
N2-C3	1.452
N2-C4	1.451
C4-N5	1.459
N5-C6	1.444
C6-C7	1.529
C7-C8	1.521
C8-S9	1.815
C8-C10	1.533
C10-O11	1.421
C10-S12	1.802
N5-C13	1.463
C13-O14	1.399
C13-C15	1.504
C15:N16	1.368
N16:N17	1.290
N17:S18	1.656
S18:N19	1.619
S12-C6	1.872
N19:C15	1.313
C1-H20	1.101
C1-H21	1.089
C1-H22	1.090
C3-H23	1.089
C3-H24	1.087
C3-H25	1.102
C4-H26	1.097
C4-H27	1.096
C6-H28	1.085
C7-H29	1.088
C7-H30	1.090
C8-H31	1.091
S9-H32	1.340
C10-H33	1.090
O11-H34	0.961
C13-H35	1.096
O14-H36	0.964

angle	value (degrees)
C1-N2-C3	110.9
C1-N2-C4	109.6
C3-N2-C4	111.4
N2-C4-N5	111.0
C4-N5-C6	114.8
C4-N5-C13	112.6
C6-N5-C13	111.5
N5-C6-C7	112.7
N5-C6-S12	115.1
C7-C6-S12	106.0
C6-C7-C8	108.7
C7-C8-S9	114.4
C7-C8-C10	105.5
S9-C8-C10	112.1

CN(C)CN([C@@H]1C[C@H](S)[C@@H](O)S1)[C@@H](O)c1nnsn1

bond	length (Å)
C1-N2	1.460
N2-C3	1.455
N2-C4	1.456
C4-N5	1.457
N5-C6	1.459
C6-C7	1.529
C7-C8	1.517
C8-S9	1.811
C8-C10	1.520
C10-O11	1.398
C10-S12	1.835
N5-C13	1.472
C13-O14	1.386
C13-C15	1.519
C15:N16	1.371
N16:N17	1.297
N17:S18	1.651
S18:N19	1.617
S12-C6	1.841
N19:C15	1.320
C1-H20	1.098
C1-H21	1.086
C1-H22	1.088
C3-H23	1.088
C3-H24	1.099
C3-H25	1.088
C4-H26	1.099
C4-H27	1.098
C6-H28	1.097
C7-H29	1.093
C7-H30	1.089
C8-H31	1.092
S9-H32	1.339
C10-H33	1.088
O11-H34	0.963
C13-H35	1.087
O14-H36	0.978

angle	value (degrees)
C1-N2-C3	111.0
C1-N2-C4	110.6
C3-N2-C4	110.2
N2-C4-N5	110.8
C4-N5-C6	111.2
C4-N5-C13	112.7
C6-N5-C13	113.9
N5-C6-C7	113.1
N5-C6-S12	110.0
C7-C6-S12	105.3
C6-C7-C8	106.6
C7-C8-S9	110.8
C7-C8-C10	106.3
S9-C8-C10	112.5

CC(=O)NCNc1ncsc1[C@@H](Br)N[C@H]1CCC[C@H]1OC(C)=O

bond	length (Å)
C1-C2	1.507
C2=O3	1.221
C2-N4	1.359
N4-C5	1.440
C5-N6	1.450
N6-C7	1.377
C7:N8	1.372
N8:C9	1.309
C9:S10	1.702
S10:C11	1.715
C11-C12	1.489
C12-Br13	2.041
C12-N14	1.400
N14-C15	1.449
C15-C16	1.529
C16-C17	1.545
C17-C18	1.543
C18-C19	1.521
C19-O20	1.439
O20-C21	1.358
C21-C22	1.495
C21=O23	1.203
C11:C7	1.380
C19-C15	1.525
C1-H24	1.087
C1-H25	1.088
C1-H26	1.087
N4-H27	1.006
C5-H28	1.090
C5-H29	1.086
N6-H30	1.010
C9-H31	1.079
C12-H32	1.088
N14-H33	1.011
C15-H34	1.098
C16-H35	1.090
C16-H36	1.089
C17-H37	1.088
C17-H38	1.088
C18-H39	1.087
C18-H40	1.091
C19-H41	1.088
C22-H42	1.088
C22-H43	1.090
C22-H44	1.084

angle	value (degrees)
C1-C2-O3	121.8
C1-C2-N4	115.7
O3-C2-N4	122.5
C2-N4-C5	121.2
N4-C5-N6	112.5
C5-N6-C7	118.0
N6-C7-N8	118.9
N6-C7-C11	125.7
N8-C7-C11	115.3
C7-N8-C9	109.8
N8-C9-S10	116.1
C9-S10-C11	89.5
S10-C11-C12	126.7
S10-C11-C7	109.4

NCCN(C=O)CC1CC1

bond	length (Å)
N1-C2	1.457
C2-C3	1.524
C3-N4	1.450
N4-C5	1.355
C5=O6	1.218
N4-C7	1.449
C7-C8	1.503
C8-C9	1.503
C9-C10	1.502
C10-C8	1.501
N1-H11	1.013
N1-H12	1.010
C2-H13	1.096
C2-H14	1.092
C3-H15	1.088
C3-H16	1.089
C5-H17	1.099
C7-H18	1.091
C7-H19	1.095
C8-H20	1.082
C9-H21	1.081
C9-H22	1.079
C10-H23	1.080
C10-H24	1.078

angle	value (degrees)
N1-C2-C3	110.0
C2-C3-N4	113.0
C3-N4-C5	118.4
C3-N4-C7	119.2
C5-N4-C7	120.2
N4-C5-O6	125.4
N4-C7-C8	113.3
C7-C8-C9	119.9
C7-C8-C10	118.1
C9-C8-C10	60.0
C8-C9-C10	59.9
C9-C10-C8	60.1